Computed geometry (isolated molecules, Å, at the energy minimum)

C#CCCC(=N)OCc1ccco1, C10H11NO2

24
C#CCCC(=N)OCc1ccco1 C10H11NO2
C -2.8872 -3.8154 -1.1941
C -2.1909 -2.8737 -0.9098
C -1.3144 -1.7540 -0.5789
C 0.1633 -2.1158 -0.7810
C 1.0499 -0.9491 -0.4549
N 1.7843 -0.2754 -1.2418
O 0.9627 -0.6535 0.8573
C 1.6676 0.5243 1.2912
C 0.8806 1.7528 1.0473
C 0.8698 2.6718 0.0487
C -0.1575 3.6116 0.3773
C -0.6915 3.1863 1.5483
O -0.0741 2.0561 1.9763
H -3.5103 -4.6390 -1.4384
H -1.5699 -0.8969 -1.2039
H -1.4734 -1.4545 0.4561
H 0.4184 -2.9509 -0.1292
H 0.3342 -2.4233 -1.8107
H 1.7252 -0.6596 -2.1782
H 2.6226 0.5832 0.7778
H 1.8151 0.3772 2.3572
H 1.5078 2.6558 -0.8164
H -0.4567 4.4814 -0.1797
H -1.4755 3.5608 2.1797

Rotational constants (GHz): 1.368, 0.411, 0.363

C#CCCOC(=N)CC(=C)C, C9H13NO

24
C#CCCOC(=N)CC(=C)C C9H13NO
C 4.8998 -2.0319 -0.6107
C 4.0032 -1.2369 -0.4814
C 2.8915 -0.3119 -0.2815
C 1.9128 -0.8713 0.7432
O 0.8800 0.0740 1.0336
C -0.1351 0.1463 0.1494
N -0.1788 -0.5935 -0.8788
C -1.1170 1.2160 0.5693
C -2.4887 1.0061 -0.0041
C -2.9443 1.7593 -1.0070
C -3.2949 -0.1005 0.6073
H 5.6930 -2.7254 -0.7371
H 2.3680 -0.1509 -1.2224
H 3.2685 0.6490 0.0695
H 2.4130 -1.0433 1.6922
H 1.4730 -1.7971 0.3799
H -1.0208 -0.3862 -1.4085
H -1.1509 1.2244 1.6598
H -0.7102 2.1782 0.2541
H -2.3457 2.5565 -1.4265
H -3.9289 1.6008 -1.4247
H -3.4771 0.1031 1.6638
H -2.7567 -1.0480 0.5530
H -4.2538 -0.2167 0.1077

Rotational constants (GHz): 3.519, 0.407, 0.401

C#CCCOC(=N)CC(N)=O, C7H10N2O2

21
C#CCCOC(=N)CC(N)=O C7H10N2O2
C 2.1023 0.8316 -2.2599
C 1.5974 -0.2485 -2.0837
C 0.9824 -1.5527 -1.8406
C 0.5373 -1.7123 -0.3997
O -0.4326 -0.6910 -0.1599
C -0.8717 -0.5801 1.1142
N -0.5077 -1.4095 1.9993
C -1.7647 0.6177 1.2621
C -1.0178 1.9498 1.2976
N -0.0719 2.1212 0.3465
O -1.2964 2.7973 2.1231
H 2.5615 1.7728 -2.4352
H 0.1269 -1.6812 -2.5038
H 1.6984 -2.3415 -2.0732
H 1.3673 -1.5907 0.2945
H 0.0873 -2.6890 -0.2300
H -0.9208 -1.1695 2.8935
H -2.4588 0.6450 0.4211
H -2.3315 0.5540 2.1849
H 0.1709 1.3942 -0.3038
H 0.4423 2.9822 0.3531

Rotational constants (GHz): 1.582, 0.757, 0.545

C#CCCOC(=N)CC=O, C7H9NO2

19
C#CCCOC(=N)CC=O C7H9NO2
C 0.3106 -0.3756 -3.0670
C 0.1425 0.5287 -2.2884
C -0.0485 1.6063 -1.3206
C 0.9538 1.5391 -0.1770
O 0.9136 0.2691 0.4801
C -0.1124 0.0579 1.3249
N -0.9521 0.9666 1.6032
C -0.0976 -1.3694 1.7936
C -0.4976 -2.3024 0.6694
O -1.3038 -3.1872 0.8095
H 0.4535 -1.1650 -3.7622
H 0.0665 2.5712 -1.8172
H -1.0579 1.5675 -0.9145
H 0.7494 2.3274 0.5439
H 1.9704 1.6200 -0.5509
H -1.6469 0.6137 2.2515
H -0.7654 -1.5208 2.6368
H 0.9240 -1.6253 2.0830
H -0.0020 -2.1219 -0.2982

Rotational constants (GHz): 1.694, 0.967, 0.698

C#CCCOC(=N)CCCl, C7H10ClNO

20
C#CCCOC(=N)CCCl C7H10ClNO
C 3.2320 2.1839 2.1141
C 2.4640 1.4169 1.5903
C 1.4980 0.5181 0.9657
C 0.1245 1.1729 0.8956
O -0.8437 0.2521 0.3807
C -0.8616 0.0832 -0.9556
N -0.1060 0.7521 -1.7221
C -1.8728 -0.9645 -1.3323
C -1.6523 -2.2740 -0.6004
Cl -0.0375 -2.9455 -0.9683
H 3.9222 2.8489 2.5700
H 1.8225 0.2631 -0.0419
H 1.4271 -0.4061 1.5400
H 0.1551 2.0617 0.2703
H -0.2297 1.4282 1.8902
H -0.2611 0.4828 -2.6866
H -2.8675 -0.5970 -1.0689
H -1.8393 -1.1237 -2.4081
H -2.3788 -3.0191 -0.9067
H -1.6951 -2.1342 0.4741

Rotational constants (GHz): 1.931, 0.560, 0.492